## Reaction enthalpies from bond strengths (computed, gas phase, 298.15 K, bond dissociation enthalpies in kJ/mol, machine-learned potential, ±2 kJ/mol)

C=C(O)COC=CB(O)O + [H][H] -> C=CO + COC=CB(O)O: ΔH -17.8 kJ/mol
  broken: C-C in C=C(O)COC=CB(O)O 413.1, H-H in [H][H] 435.4
  formed: C-H in C=CO 457.5, C-H in COC=CB(O)O 408.8

CC(=O)OCOC(=O)CBr + N -> CC(=O)OCOC(=O)C(N)Br + [H][H]: ΔH 47.0 kJ/mol
  broken: C-H in CC(=O)OCOC(=O)CBr 389.3, N-H in N 448.6
  formed: C-N in CC(=O)OCOC(=O)C(N)Br 355.5, H-H in [H][H] 435.4